# Conformers (calculated, gas phase, atoms numbered as in the SMILES, hydrogens last, ±0.1 kcal/mol)

## OC[C@H]1CCC[C@@H]1O

conformer: shape, energy above the lowest (kcal/mol)
- 1: H9-O1-C2-C3 178°; O1-C2-C3-C4 -176°; C6-C7-O8-H20 -165°; hydrogen bond O8-H···O1 2.08 Å, 0.00
- 2: H9-O1-C2-C3 -73°; O1-C2-C3-C4 -175°; C6-C7-O8-H20 -170°; hydrogen bond O8-H···O1 2.16 Å, 0.17
- 3: H9-O1-C2-C3 -178°; O1-C2-C3-C4 177°; C6-C7-O8-H20 65°, 2.07
- 4: H9-O1-C2-C3 -179°; O1-C2-C3-C4 -178°; C6-C7-O8-H20 -178°, 2.10
- 5: H9-O1-C2-C3 -80°; O1-C2-C3-C4 -61°; C6-C7-O8-H20 62°, 2.13

## CS[C@H](Cc1ccccc1)N=O

- 1: C1-S2-C3-C4 -171°; S2-C3-C4-C5 178°; C3-C4-C5-C6 -89°; S2-C3-N11-O12 -100°, 0.00
- 2: C1-S2-C3-C4 -170°; S2-C3-C4-C5 71°; C3-C4-C5-C6 -100°; S2-C3-N11-O12 -101°, 0.52
- 3: C1-S2-C3-C4 55°; S2-C3-C4-C5 170°; C3-C4-C5-C6 -79°; S2-C3-N11-O12 101°, 1.20
- 4: C1-S2-C3-C4 58°; S2-C3-C4-C5 68°; C3-C4-C5-C6 80°; S2-C3-N11-O12 102°, 1.31
- 5: C1-S2-C3-C4 -165°; S2-C3-C4-C5 -45°; C3-C4-C5-C6 -81°; S2-C3-N11-O12 -100°, 1.36

## C[Si](C)(C)c1cnccc1NC(=O)[C@H]1CCOC1

- 1: C1-Si2-C5-C6 -1°; C9-C10-N11-C12 2°; C10-N11-C12-O13 0°; N11-C12-C14-C15 -71°; hydrogen bond N11-H···O17 2.18 Å, 0.00
- 2: C1-Si2-C5-C6 -121°; C9-C10-N11-C12 10°; C10-N11-C12-O13 0°; N11-C12-C14-C15 -70°; hydrogen bond N11-H···O17 2.18 Å, 0.04
- 3: C1-Si2-C5-C6 -79°; C9-C10-N11-C12 126°; C10-N11-C12-O13 14°; N11-C12-C14-C15 -60°; hydrogen bond N11-H···O17 2.07 Å, 2.92

## C#C[C@]1(Cl)CC[C@H](C(=O)OC)C1

- 1: C6-C7-C8-O9 -87°; C7-C8-O10-C11 -177°, 0.00
- 2: C6-C7-C8-O9 -39°; C7-C8-O10-C11 178°, 0.16
- 3: C6-C7-C8-O9 125°; C7-C8-O10-C11 179°, 0.97

## C=C[C@@H]1C=C[C@@H](CC)C=C1

- 1: C1-C2-C3-C4 -118°; C5-C6-C7-C8 63°, 0.00
- 2: C1-C2-C3-C4 -118°; C5-C6-C7-C8 -64°, 0.45
- 3: C1-C2-C3-C4 12°; C5-C6-C7-C8 63°, 0.77
- 4: C1-C2-C3-C4 12°; C5-C6-C7-C8 -172°, 1.21

## CS(=O)(=O)[N@]1C[C@H]1C(=O)O

- 1: C1-S2-N5-C6 -104°; C6-C7-C8-O9 27°; C7-C8-O10-H17 179°, 0.00
- 2: C1-S2-N5-C6 166°; C6-C7-C8-O9 19°; C7-C8-O10-H17 179°, 0.15
- 3: C1-S2-N5-C6 160°; C6-C7-C8-O9 -119°; C7-C8-O10-H17 7°, 0.90
- 4: C1-S2-N5-C6 -100°; C6-C7-C8-O9 -113°; C7-C8-O10-H17 8°, 0.95